**Reaction enthalpies from bond strengths (computed, isolated molecules, 298.15 K, bond dissociation enthalpies in kJ/mol, from a machine-learned potential, ±2 kJ/mol)**

CC(C)(C)C1CC1 (tert-butylcyclopropane) + OO (hydrogen peroxide) -> CC(C)(CO)C1CC1 + O (water)
Broken: C-H in CC(C)(C)C1CC1 (tert-butylcyclopropane) 429, O-O in OO (hydrogen peroxide) 210
Formed: C-O in CC(C)(CO)C1CC1 401, H-O in O (water) 496
ΔH = 639 - 897 = -258 kJ/mol